Geometry, calculated (isolated molecules, Å, at the energy minimum):

21
C5H10O5S
H 2.301 -0.305 -0.971
C -0.292 0.000 -0.729
O -1.522 0.247 1.929
H 2.092 0.774 0.873
H 0.447 0.868 -2.245
H 0.698 0.895 1.998
O 0.501 -0.984 -0.148
H 2.308 -1.868 -0.122
C -1.735 -0.321 -0.395
C -1.981 -0.472 1.078
O -2.816 -1.484 1.355
C 1.272 1.392 1.223
O -0.152 0.100 -2.086
H 1.595 -1.732 -1.748
S 0.172 1.776 -0.135
O 1.040 2.219 -1.284
H -2.943 -1.483 2.312
C 1.749 -1.228 -0.797
H 1.643 2.352 1.573
H -2.005 -1.234 -0.922
H -2.370 0.487 -0.759

Structure: CO[C@@](O)(CC(=O)O)[S@@](C)=O

21
C5H10O5S
S -0.372 -0.462 -1.381
H -1.064 -2.396 -0.146
H -1.399 1.342 1.299
C 0.126 -0.458 1.457
H 1.911 -0.026 -1.087
C 0.479 2.455 -0.765
H 0.233 3.452 -0.416
C -0.359 -2.201 -0.953
C -1.364 -0.488 1.758
O -2.008 0.682 1.672
H -0.670 -2.719 -1.857
H 0.495 -1.476 1.466
H 0.655 -2.490 -0.686
H 0.629 0.096 2.253
O 0.716 -0.292 -2.401
H -0.093 2.228 -1.664
C 0.511 0.227 0.160
O 1.838 0.060 -0.107
O -1.937 -1.496 2.071
H 1.542 2.389 -0.979
O 0.132 1.574 0.305

Structure: CO[C@@](O)(CC(=O)O)[S@](C)=O

33
C9H21NO2
H -2.282 1.782 0.064
C -0.231 1.656 0.772
C 0.148 3.066 0.311
H -0.036 1.132 -1.304
H -2.030 2.369 1.714
C 1.806 -1.947 -0.892
C -1.741 1.602 0.993
H -0.384 3.335 -0.602
H 0.792 -1.905 -3.348
O -1.607 -0.719 -0.813
H -0.405 -3.275 0.370
H -0.103 3.798 1.079
H 1.800 -2.342 0.118
H 1.191 -0.269 -2.809
H 1.330 0.662 -0.308
C -0.272 -0.742 -0.382
H -1.791 -1.601 -1.152
O -0.153 -1.277 0.908
H 2.193 -2.710 -1.566
H 0.213 2.139 2.827
H -1.844 -2.470 1.043
H 0.237 0.403 2.488
C 0.490 1.382 2.092
H -2.049 0.632 1.377
N 0.457 -1.606 -1.316
H -0.477 -2.864 2.098
H -0.504 -0.761 -2.981
H 2.492 -1.090 -0.926
C -0.758 -2.545 1.099
C 0.238 0.697 -0.341
H 1.220 3.138 0.114
H 1.573 1.428 1.958
C 0.484 -1.100 -2.683

Structure: CO[C@@](O)(CC(C)(C)C)N(C)C

29
C8H18O3
H -0.178 -2.097 0.681
C -2.134 0.521 1.782
C -1.097 -1.572 0.933
C 0.739 1.937 -2.278
O 1.858 -0.423 0.097
H 0.317 0.895 2.893
C -0.817 -0.131 1.355
H 0.104 1.669 0.619
C -0.262 0.728 0.202
H 1.788 -0.765 -2.978
H 0.586 -2.072 -3.021
H -1.083 0.966 -0.477
O 0.271 -0.735 -1.553
O 1.537 1.189 -1.376
H 0.156 1.281 -2.924
H 2.693 -0.135 -0.282
H -1.581 -2.102 1.756
H 0.068 2.612 -1.747
H -1.981 1.564 2.063
C 0.127 -0.126 2.558
H 1.429 2.523 -2.879
H -1.755 -1.610 0.065
C 0.858 0.171 -0.667
H -2.556 -0.001 2.642
C 1.187 -1.445 -2.372
H -2.866 0.490 0.973
H 1.079 -0.591 2.321
H -0.331 -0.670 3.386
H 1.844 -2.071 -1.769

Structure: COC(O)(CC(C)(C)C)OC